Deprotonation enthalpy by substituent, calculated (gas phase, 298.15 K, machine-learned potential, ±2 kJ/mol):

| substituent | molecule | product | deprotonation enthalpy (kJ/mol) |
| --- | --- | --- | --- |
| nitro | CC(CCC(N)=O)[N+](=O)[O-] | C[C-](CCC(N)=O)[N+](=O)[O-] | 1430.0 |
| formyl | CC(C=O)CCC(N)=O | C[C-](C=O)CCC(N)=O | 1448.5 |
| acetyl | CC(=O)C(C)CCC(N)=O | CC(=O)[C-](C)CCC(N)=O | 1468.5 |
| carboxy | CC(CCC(N)=O)C(=O)O | C[C-](CCC(N)=O)C(=O)O | 1480.8 |
| methoxycarbonyl | COC(=O)C(C)CCC(N)=O | COC(=O)[C-](C)CCC(N)=O | 1495.7 |
| methylsulfonyl | CC(CCC(N)=O)S(C)(=O)=O | C[C-](CCC(N)=O)S(C)(=O)=O | 1503.4 |
| carbamoyl | CC(CCC(N)=O)C(N)=O | C[C-](CCC(N)=O)C(N)=O | 1510.8 |
| cyano | CC(C#N)CCC(N)=O | C[C-](C#N)CCC(N)=O | 1517.9 |